**Acidities of NCc1ccc(O)nn1 (computed, isolated molecules, 298.15 K, machine-learned potential, ±0.5 kcal/mol)**

ion formed: atom, deprotonation enthalpy (kcal/mol)
NCc1ccc([O-])nn1: O, 341.4
[NH-]Cc1ccc(O)nn1: N, 382.9